Effects of one substituent, computed (gas phase, 298.15 K, from a machine-learned potential, ±0.03 eV)

**Bond dissociation enthalpy**

substituent: molecule | product | bond dissociation enthalpy (eV)
cyano: N#CCNC(=O)C(N)Br | N#CC[N]C(=O)C(N)Br + [H] | 4.594
amino: NCNC(=O)C(N)Br | NC[N]C(=O)C(N)Br + [H] | 4.624
tert-butyl: CC(C)(C)CNC(=O)C(N)Br | CC(C)(C)C[N]C(=O)C(N)Br + [H] | 4.628
ethyl: CCCNC(=O)C(N)Br | CCC[N]C(=O)C(N)Br + [H] | 4.629
H: CNC(=O)C(N)Br | C[N]C(=O)C(N)Br + [H] | 4.648
dimethylamino: CN(C)CNC(=O)C(N)Br | CN(C)C[N]C(=O)C(N)Br + [H] | 4.649
methylthio: CSCNC(=O)C(N)Br | CSC[N]C(=O)C(N)Br + [H] | 4.651
methyl: CCNC(=O)C(N)Br | CC[N]C(=O)C(N)Br + [H] | 4.659
mercapto: NC(Br)C(=O)NCS | NC(Br)C(=O)[N]CS + [H] | 4.663
vinyl: C=CCNC(=O)C(N)Br | C=CC[N]C(=O)C(N)Br + [H] | 4.678
hydroxymethyl: NC(Br)C(=O)NCCO | NC(Br)C(=O)[N]CCO + [H] | 4.681
cyclopropyl: NC(Br)C(=O)NCC1CC1 | NC(Br)C(=O)[N]CC1CC1 + [H] | 4.684
fluoro: NC(Br)C(=O)NCF | NC(Br)C(=O)[N]CF + [H] | 4.691
ethynyl: C#CCNC(=O)C(N)Br | C#CC[N]C(=O)C(N)Br + [H] | 4.695
isopropyl: CC(C)CNC(=O)C(N)Br | CC(C)C[N]C(=O)C(N)Br + [H] | 4.697
phenyl: NC(Br)C(=O)NCc1ccccc1 | NC(Br)C(=O)[N]Cc1ccccc1 + [H] | 4.701
4-(trifluoromethyl)phenyl: NC(Br)C(=O)NCc1ccc(C(F)(F)F)cc1 | NC(Br)C(=O)[N]Cc1ccc(C(F)(F)F)cc1 + [H] | 4.702
trifluoromethyl: NC(Br)C(=O)NCC(F)(F)F | NC(Br)C(=O)[N]CC(F)(F)F + [H] | 4.707
4-methylphenyl: Cc1ccc(CNC(=O)C(N)Br)cc1 | Cc1ccc(C[N]C(=O)C(N)Br)cc1 + [H] | 4.710
carbamoyl: NC(=O)CNC(=O)C(N)Br | NC(=O)C[N]C(=O)C(N)Br + [H] | 4.721
aminomethyl: NCCNC(=O)C(N)Br | NCC[N]C(=O)C(N)Br + [H] | 4.741
chloro: NC(Br)C(=O)NCCl | NC(Br)C(=O)[N]CCl + [H] | 4.742
bromo: NC(Br)C(=O)NCBr | NC(Br)C(=O)[N]CBr + [H] | 4.749
benzyl: NC(Br)C(=O)NCCc1ccccc1 | NC(Br)C(=O)[N]CCc1ccccc1 + [H] | 4.761
hydroxy: NC(Br)C(=O)NCO | NC(Br)C(=O)[N]CO + [H] | 4.766
acetyl: CC(=O)CNC(=O)C(N)Br | CC(=O)C[N]C(=O)C(N)Br + [H] | 4.772
methoxy: COCNC(=O)C(N)Br | COC[N]C(=O)C(N)Br + [H] | 4.791
formyl: NC(Br)C(=O)NCC=O | NC(Br)C(=O)[N]CC=O + [H] | 4.795
acetamido: CC(=O)NCNC(=O)C(N)Br | CC(=O)NC[N]C(=O)C(N)Br + [H] | 4.799
acetoxy: CC(=O)OCNC(=O)C(N)Br | CC(=O)OC[N]C(=O)C(N)Br + [H] | 4.801
methoxycarbonyl: COC(=O)CNC(=O)C(N)Br | COC(=O)C[N]C(=O)C(N)Br + [H] | 4.813
carboxy: NC(Br)C(=O)NCC(=O)O | NC(Br)C(=O)[N]CC(=O)O + [H] | 4.829
methylsulfonyl: CS(=O)(=O)CNC(=O)C(N)Br | CS(=O)(=O)C[N]C(=O)C(N)Br + [H] | 4.833
nitro: NC(Br)C(=O)NC[N+](=O)[O-] | NC(Br)C(=O)[N]C[N+](=O)[O-] + [H] | 4.878

substituent: molecule | product | bond dissociation enthalpy (eV)
acetyl: CC(=O)CC(Br)Oc1ccccc1 | CC(=O)C[CH]Oc1ccccc1 + [Br] | 2.975
methoxy: COCC(Br)Oc1ccccc1 | COC[CH]Oc1ccccc1 + [Br] | 2.976
cyanomethyl: N#CCCC(Br)Oc1ccccc1 | N#CCC[CH]Oc1ccccc1 + [Br] | 2.985
H: CC(Br)Oc1ccccc1 | C[CH]Oc1ccccc1 + [Br] | 2.992
isopropenyl: C=C(C)CC(Br)Oc1ccccc1 | C=C(C)C[CH]Oc1ccccc1 + [Br] | 2.995
methyl: CCC(Br)Oc1ccccc1 | CC[CH]Oc1ccccc1 + [Br] | 3.022
methoxymethyl: COCCC(Br)Oc1ccccc1 | COCC[CH]Oc1ccccc1 + [Br] | 3.039

**Deprotonation enthalpy**

substituent: molecule | product | deprotonation enthalpy (eV)
methoxycarbonyl: COC(=O)C(Nc1ccc([N+](=O)[O-])cc1)C(=O)O | COC(=O)[C-](Nc1ccc([N+](=O)[O-])cc1)C(=O)O | 13.810
ethynyl: C#CC(Nc1ccc([N+](=O)[O-])cc1)C(=O)O | C#C[C-](Nc1ccc([N+](=O)[O-])cc1)C(=O)O | 14.284
H: O=C(O)CNc1ccc([N+](=O)[O-])cc1 | O=C(O)[CH-]Nc1ccc([N+](=O)[O-])cc1 | 14.875
methoxymethyl: COCC(Nc1ccc([N+](=O)[O-])cc1)C(=O)O | COC[C-](Nc1ccc([N+](=O)[O-])cc1)C(=O)O | 14.894
propargyl: C#CCC(Nc1ccc([N+](=O)[O-])cc1)C(=O)O | C#CC[C-](Nc1ccc([N+](=O)[O-])cc1)C(=O)O | 14.901
acetamido: CC(=O)NC(Nc1ccc([N+](=O)[O-])cc1)C(=O)O | CC(=O)N[C-](Nc1ccc([N+](=O)[O-])cc1)C(=O)O | 14.974